Computed geometry and vibrations (gas phase, Å, at the energy minimum)

**C#CCCC(=O)O[C@H](C=C)P(C)C, C10H15O2P**

28
C#CCCC(=O)O[C@H](C=C)P(C)C
H 1.2423 -3.5321 -0.0148
H -1.8294 -2.7958 -2.8229
H -0.8614 -1.7854 1.3584
C 0.9915 2.4421 1.4313
C -1.6101 2.1450 -0.5983
O 0.3106 0.2366 0.8032
O 1.9340 -1.0477 -0.0984
H 1.1304 0.4088 -2.5311
H -0.4284 0.9386 -3.1707
H -0.1273 1.4120 2.8895
C 0.1623 -2.0858 1.1489
C -0.5834 -3.1398 -0.9609
C 0.4135 2.3081 2.6235
H 0.4805 3.0977 3.3568
C 0.2075 -3.3237 0.2548
H 1.5230 3.3531 1.1829
H -0.1735 -4.1836 0.8047
H 1.9758 1.1743 0.0264
H -2.2476 2.4453 -1.4293
C 0.1120 0.6824 -2.2596
C 0.9144 -0.9329 0.5313
H -1.9161 1.1588 -0.2502
C 0.9602 1.4320 0.3321
H -1.7385 2.8673 0.2064
H -0.3729 -0.1762 -1.7949
P 0.1313 2.1573 -1.1730
C -1.2508 -2.9517 -1.9468
H 0.6503 -2.3046 2.1005

Harmonic vibrations (cm^-1): 17, 49, 62, 67, 84, 92, 140, 174, 184, 192, 212, 223, 249, 264, 290, 328, 348, 362, 442, 532, 553, 597, 637, 643, 656, 687, 694, 734, 774, 834, 851, 880, 895, 918, 937, 949, 973, 981, 1014, 1021, 1028, 1072, 1126, 1188, 1232, 1249, 1260, 1316, 1319, 1333, 1350, 1367, 1405, 1450, 1460, 1470, 1475, 1478, 1478, 1484, 1689, 1792, 2177, 3033, 3035, 3059, 3066, 3069, 3109, 3121, 3124, 3130, 3132, 3133, 3158, 3171, 3254, 3464
Zero-point energy: 142.7 kcal/mol
Entropy at 298.15 K (vibrations below 60 cm^-1 counted as 60): 532.4 J/(mol K)
Rotational constants (GHz): 0.984, 0.490, 0.392

**C=C[C@H](Br)OC(=O)C[C@@H]1CO1, C7H9BrO3**

20
C=C[C@H](Br)OC(=O)C[C@@H]1CO1
C 3.4059 -0.3221 0.6909
C -2.2958 0.6052 -1.1839
C -2.5664 1.0528 -2.5465
H -3.5764 1.3136 -2.8327
H -0.3199 -0.0975 -1.6046
H -1.4077 -1.3353 -0.9877
H -3.1149 0.5539 -0.4779
H 3.2024 -0.4488 2.7825
O -1.9640 1.9320 -1.5922
C 1.2298 -0.5175 1.8845
H 0.7723 0.2556 2.4935
H -1.9112 0.7326 -3.3473
C -0.6142 -0.0935 0.5059
C -1.1247 -0.2835 -0.8958
H 2.9194 -0.3069 -0.2724
O -1.2377 0.3444 1.4294
H 4.4822 -0.2477 0.7191
Br 0.7356 -2.1835 2.8157
O 0.6753 -0.5258 0.6000
C 2.7100 -0.4280 1.8199

Harmonic vibrations (cm^-1): 23, 39, 64, 83, 96, 115, 197, 225, 296, 328, 358, 385, 460, 528, 583, 615, 725, 758, 806, 874, 921, 956, 959, 975, 980, 1013, 1038, 1102, 1129, 1147, 1165, 1174, 1180, 1236, 1256, 1296, 1322, 1350, 1390, 1449, 1454, 1470, 1539, 1692, 1825, 3051, 3113, 3119, 3138, 3165, 3167, 3193, 3209, 3263
Zero-point energy: 95.8 kcal/mol
Entropy at 298.15 K (vibrations below 60 cm^-1 counted as 60): 464.8 J/(mol K)
Rotational constants (GHz): 1.548, 0.356, 0.310